Computed conformers (gas phase, atoms numbered as in the SMILES, hydrogens last, ±0.004 eV)

CC(=O)OCC[C@H](C)Cl:

| conformer | shape | relative energy (eV) |
| --- | --- | --- |
| 1 | C1-C2-O4-C5 179°; C2-O4-C5-C6 83°; O4-C5-C6-C7 57°; C5-C6-C7-C8 -176° | 0.000 |
| 2 | C1-C2-O4-C5 179°; C2-O4-C5-C6 178°; O4-C5-C6-C7 61°; C5-C6-C7-C8 -176° | 0.004 |
| 3 | C1-C2-O4-C5 179°; C2-O4-C5-C6 180°; O4-C5-C6-C7 -58°; C5-C6-C7-C8 -60° | 0.042 |
| 4 | C1-C2-O4-C5 -179°; C2-O4-C5-C6 82°; O4-C5-C6-C7 -179°; C5-C6-C7-C8 60° | 0.058 |
| 5 | C1-C2-O4-C5 -180°; C2-O4-C5-C6 82°; O4-C5-C6-C7 168°; C5-C6-C7-C8 -177° | 0.058 |

CC(=O)OCC[C@H](C)F:

| conformer | shape | relative energy (eV) |
| --- | --- | --- |
| 1 | C1-C2-O4-C5 -180°; C2-O4-C5-C6 82°; O4-C5-C6-C7 62°; C5-C6-C7-C8 180° | 0.000 |
| 2 | C1-C2-O4-C5 180°; C2-O4-C5-C6 -81°; O4-C5-C6-C7 180°; C5-C6-C7-C8 178° | 0.015 |
| 3 | C1-C2-O4-C5 -180°; C2-O4-C5-C6 -178°; O4-C5-C6-C7 179°; C5-C6-C7-C8 -180° | 0.040 |
| 4 | C1-C2-O4-C5 180°; C2-O4-C5-C6 180°; O4-C5-C6-C7 -58°; C5-C6-C7-C8 -61° | 0.043 |
| 5 | C1-C2-O4-C5 180°; C2-O4-C5-C6 82°; O4-C5-C6-C7 171°; C5-C6-C7-C8 179° | 0.051 |